# Geometry (calculated, isolated molecules, Å, at the energy minimum)

22
C9H9N3O
H 1.6385 2.9923 -1.9952
C 0.0877 0.6925 -0.6283
H -0.6522 1.0289 -1.3340
C 1.3545 1.2937 -0.5316
H -3.3454 -2.7561 0.0609
C 0.7880 -0.8098 1.1563
C 2.0313 -0.2303 1.2594
H -1.4629 -1.8228 0.8846
N -1.4055 -1.0616 0.2322
C -2.5239 -0.8307 -0.5214
H 0.5382 -1.6374 1.8087
C -3.6772 -1.7522 -0.1982
H -4.3361 -1.7943 -1.0587
H 4.2796 1.5806 0.7122
O -2.6076 0.0465 -1.3588
C 2.3042 0.8360 0.3943
N 3.2339 2.5433 -0.7450
H 2.7544 -0.5911 1.9764
N 3.4062 1.6159 0.2234
H -4.2344 -1.3442 0.6447
C 2.0107 2.3626 -1.2055
C -0.1820 -0.3617 0.2235

Structure: CC(=O)Nc1ccc2[nH]ncc2c1

30
C10H18O2
H -0.6955 2.1284 1.5818
H -0.0616 -1.0308 -3.5725
C 0.5783 0.1704 -1.8909
H 0.0153 0.6053 3.3712
C -0.3381 -0.8657 -2.5316
H 1.9446 1.4118 0.2222
O 0.3254 -0.7332 0.2997
H -1.9052 -2.5172 0.7012
H 0.9011 2.6247 2.1182
H -1.3798 -0.5421 -2.5097
C 2.0333 -0.2753 -1.9858
O -2.2799 0.0452 2.4879
H -3.4238 -1.6092 0.9754
C -1.6750 -0.6228 1.6788
H -0.2636 -1.8165 -2.0049
H 0.4651 1.1132 -2.4354
H 0.1497 -1.5770 2.1039
C -0.1422 -0.6316 1.6363
C -2.3749 -1.5340 0.7057
H 1.5437 0.2942 2.5406
C 0.1457 0.4652 -0.4582
C 0.3544 1.8282 1.6138
C 0.4871 0.5258 2.3934
H 2.2943 -0.4748 -3.0249
H 2.7204 0.4814 -1.6110
C 0.8746 1.6272 0.1959
H 0.7282 2.5256 -0.4070
H 2.1871 -1.1893 -1.4142
H -2.2806 -1.1401 -0.3055
H -0.9281 0.7129 -0.4744

Structure: CC(=O)[C@@H]1CCC[C@@H](C(C)C)O1

20
C5H10N2O2S
H -1.0436 -0.3229 -1.5607
H -1.1708 -2.2551 -2.8091
H 0.5239 -0.1779 1.9404
H 0.4131 -2.0874 0.4426
H -1.8293 -1.4677 -0.4741
C -0.2088 2.5034 1.8406
H 0.7234 2.7566 1.3403
H -0.8820 3.3561 1.8719
C 0.3222 0.0771 0.9008
C -0.9098 -1.2653 -1.0359
O -1.1791 1.7700 -0.5012
H -0.6766 -3.2245 -1.6043
C 0.2482 -1.1364 -0.0697
N -0.5615 -2.3030 -2.0052
H 1.9384 -0.8985 -1.5298
C 1.5715 0.4968 0.0875
N 1.4734 -0.6213 -0.6810
O 2.3340 1.4250 0.1202
H -0.0309 2.1303 2.8480
S -1.0558 1.2446 0.8786

Structure: C[S@@](=O)[C@@H]1C(=O)N[C@@H]1CN